## Conformers, calculated (gas phase, atoms numbered as in the SMILES, hydrogens last, ±0.004 eV)

### C[S@](=O)CC(=O)SCO

conformer	shape	ΔE (eV)
1	C1-S2-C4-C5 -76°; S2-C4-C5-O6 77°; C4-C5-S7-C8 175°; C5-S7-C8-O9 67°; S7-C8-O9-H17 -71°; hydrogen bond O9-H···O6 2.15 Å	0.000
2	C1-S2-C4-C5 -67°; S2-C4-C5-O6 -9°; C4-C5-S7-C8 176°; C5-S7-C8-O9 67°; S7-C8-O9-H17 -72°; hydrogen bond O9-H···O6 2.16 Å	0.047
3	C1-S2-C4-C5 173°; S2-C4-C5-O6 -119°; C4-C5-S7-C8 -176°; C5-S7-C8-O9 -67°; S7-C8-O9-H17 72°; hydrogen bond O9-H···O6 2.14 Å	0.060
4	C1-S2-C4-C5 178°; S2-C4-C5-O6 54°; C4-C5-S7-C8 -177°; C5-S7-C8-O9 -69°; S7-C8-O9-H17 70°; hydrogen bond O9-H···O6 2.19 Å	0.061
5	C1-S2-C4-C5 60°; S2-C4-C5-O6 -87°; C4-C5-S7-C8 -137°; C5-S7-C8-O9 60°; S7-C8-O9-H17 29°; hydrogen bond O9-H···O3 2.02 Å	0.097

17
C[S@](=O)CC(=O)SCO conformer 1, 0.000 eV
C 0.4280 -1.8444 1.8989
S -0.1912 -0.2036 2.2702
O -1.1607 -0.3532 3.3752
C -1.2093 -0.0186 0.7570
C -0.3570 0.2850 -0.4447
O 0.2922 -0.5678 -1.0198
S -0.3575 1.9731 -0.9237
C 0.8793 1.8298 -2.2625
O 0.4445 1.0748 -3.3435
H 1.1013 -2.1126 2.7088
H 0.9518 -1.8285 0.9456
H -0.4208 -2.5252 1.8720
H -1.8840 0.8017 0.9950
H -1.7665 -0.9432 0.6139
H 1.7811 1.4240 -1.8049
H 1.0557 2.8471 -2.5993
H 0.4133 0.1617 -3.0381

17
C[S@](=O)CC(=O)SCO conformer 2, 0.047 eV
C 0.1360 0.3132 2.5486
S 0.0490 -1.4076 2.0462
O 1.0887 -2.1248 2.8197
C 0.7955 -1.1837 0.4030
C -0.0434 -0.3835 -0.5598
O -1.1903 -0.0568 -0.3311
S 0.7953 0.0441 -2.0483
C -0.6200 0.8499 -2.8813
O -1.0297 2.0291 -2.2735
H -0.5259 0.9087 1.9245
H -0.1954 0.3425 3.5835
H 1.1702 0.6457 2.4801
H 1.7844 -0.7427 0.5408
H 0.9327 -2.1933 0.0130
H -1.4148 0.1065 -2.9288
H -0.2638 1.0812 -3.8808
H -1.4684 1.7714 -1.4560

17
C[S@](=O)CC(=O)SCO conformer 3, 0.060 eV
C 0.4689 3.2249 -0.6260
S 0.4217 1.4970 -1.1176
O -0.7853 1.3201 -1.9491
C -0.0010 0.8789 0.5436
C -0.2953 -0.6005 0.4872
O -1.3757 -1.0538 0.7927
S 1.0572 -1.6021 -0.0364
C 0.1501 -3.1907 -0.0474
O -0.2411 -3.6224 1.2127
H -0.5048 3.5040 -0.2288
H 0.6831 3.7948 -1.5265
H 1.2581 3.3769 0.1083
H -0.8921 1.3995 0.8912
H 0.8533 1.0723 1.1941
H 0.8485 -3.9126 -0.4603
H -0.6925 -3.0525 -0.7235
H -0.9532 -3.0338 1.4857

17
C[S@](=O)CC(=O)SCO conformer 4, 0.061 eV
C -0.9498 1.3884 -2.8910
S -0.1127 0.0623 -2.0128
O -1.0781 -1.0507 -1.9062
C -0.1393 0.9099 -0.4020
C 0.4776 0.0005 0.6340
O 1.5831 -0.4776 0.4929
S -0.5371 -0.2995 2.0322
C 0.6697 -1.3096 2.9624
O 0.9221 -2.5462 2.3862
H -1.9167 1.5675 -2.4247
H -1.0871 1.0414 -3.9119
H -0.3312 2.2844 -2.8819
H -1.1733 1.1613 -0.1665
H 0.4706 1.8108 -0.4816
H 0.2203 -1.4681 3.9385
H 1.5680 -0.7001 3.0563
H 1.4141 -2.3749 1.5762

### CCC[C@H](N)COC(C)=O

conformer	shape	ΔE (eV)
1	C1-C2-C3-C4 -59°; C2-C3-C4-N5 -60°; C3-C4-N5-H19 -178°; C3-C4-C6-O7 -177°; C4-C6-O7-C8 178°	0.000
2	C1-C2-C3-C4 180°; C2-C3-C4-N5 -63°; C3-C4-N5-H19 -62°; C3-C4-C6-O7 -177°; C4-C6-O7-C8 -177°	0.002

### CSC(=O)/C=C/[C@H](O)CO

conformer	shape	ΔE (eV)
1	C1-S2-C3-O4 0°; S2-C3-C5-C6 176°; C5-C6-C7-O8 5°; C6-C7-O8-H17 -86°; C6-C7-C9-O10 70°; hydrogen bond O8-H···O10 2.23 Å	0.000
2	C1-S2-C3-O4 0°; S2-C3-C5-C6 -178°; C5-C6-C7-O8 4°; C6-C7-O8-H17 -169°; C6-C7-C9-O10 -179°; hydrogen bond O8-H···O10 2.24 Å	0.002
3	C1-S2-C3-O4 0°; S2-C3-C5-C6 -179°; C5-C6-C7-O8 8°; C6-C7-O8-H17 72°; C6-C7-C9-O10 -176°	0.008
4	C1-S2-C3-O4 0°; S2-C3-C5-C6 -180°; C5-C6-C7-O8 -126°; C6-C7-O8-H17 64°; C6-C7-C9-O10 179°	0.032
5	C1-S2-C3-O4 0°; S2-C3-C5-C6 0°; C5-C6-C7-O8 8°; C6-C7-O8-H17 71°; C6-C7-C9-O10 -175°	0.048

### CSC(=O)/C=C\[C@H](O)CO

conformer	shape	ΔE (eV)
1	C1-S2-C3-O4 0°; S2-C3-C5-C6 -165°; C5-C6-C7-O8 -69°; C6-C7-O8-H17 68°; C6-C7-C9-O10 62°; hydrogen bond O8-H···O4 1.94 Å	0.000
2	C1-S2-C3-O4 0°; S2-C3-C5-C6 -179°; C5-C6-C7-O8 40°; C6-C7-O8-H17 -53°; C6-C7-C9-O10 -176°; hydrogen bond O8-H···O4 1.78 Å; hydrogen bond O10-H···O8 2.26 Å	0.040
3	C1-S2-C3-O4 0°; S2-C3-C5-C6 170°; C5-C6-C7-O8 -158°; C6-C7-O8-H17 -167°; C6-C7-C9-O10 174°; hydrogen bond O8-H···O10 2.20 Å	0.085
4	C1-S2-C3-O4 0°; S2-C3-C5-C6 176°; C5-C6-C7-O8 37°; C6-C7-O8-H17 -43°; C6-C7-C9-O10 64°; hydrogen bond O8-H···O4 1.74 Å	0.092

### CO[C@H](O)[C@](O)(SC)c1c(/N=C/c2cnoc2)ncnc1C(=O)O

conformer	shape	ΔE (eV)
1	C1-O2-C3-O4 -66°; O2-C3-O4-H29 -76°; O2-C3-C5-O6 -80°; C3-C5-O6-H30 84°; C3-C5-S7-C8 49°; hydrogen bond O4-H···O23 1.81 Å; hydrogen bond O6-H···N11 1.74 Å	0.000
2	C1-O2-C3-O4 -71°; O2-C3-O4-H29 -66°; O2-C3-C5-O6 57°; C3-C5-O6-H30 173°; C3-C5-S7-C8 75°; hydrogen bond O6-H···N11 1.81 Å	0.053
3	C1-O2-C3-O4 60°; O2-C3-O4-H29 62°; O2-C3-C5-O6 69°; C3-C5-O6-H30 85°; C3-C5-S7-C8 -177°; hydrogen bond O6-H···N11 1.73 Å	0.073
4	C1-O2-C3-O4 15°; O2-C3-O4-H29 -174°; O2-C3-C5-O6 178°; C3-C5-O6-H30 -179°; C3-C5-S7-C8 85°; hydrogen bond O4-H···O6 2.13 Å; hydrogen bond O6-H···O23 1.71 Å; hydrogen bond O24-H···N20 1.94 Å	0.129
5	C1-O2-C3-O4 -67°; O2-C3-O4-H29 101°; O2-C3-C5-O6 180°; C3-C5-O6-H30 -61°; C3-C5-S7-C8 175°; hydrogen bond O24-H···O2 1.83 Å	0.199

### CO[C@H](O)[C@@](O)(SC)c1c(/N=C/c2cnoc2)ncnc1C(=O)O

conformer	shape	ΔE (eV)
1	C1-O2-C3-O4 -66°; O2-C3-O4-H29 -76°; O2-C3-C5-O6 59°; C3-C5-O6-H30 -50°; C3-C5-S7-C8 178°; hydrogen bond O6-H···O2 2.13 Å	0.000
2	C1-O2-C3-O4 -67°; O2-C3-O4-H29 -77°; O2-C3-C5-O6 57°; C3-C5-O6-H30 -48°; C3-C5-S7-C8 178°; hydrogen bond O6-H···O2 2.09 Å	0.046
3	C1-O2-C3-O4 -64°; O2-C3-O4-H29 -104°; O2-C3-C5-O6 -55°; C3-C5-O6-H30 36°; C3-C5-S7-C8 -91°; hydrogen bond O4-H···N11 1.99 Å; hydrogen bond O6-H···O2 2.07 Å	0.085
4	C1-O2-C3-O4 -67°; O2-C3-O4-H29 -71°; O2-C3-C5-O6 73°; C3-C5-O6-H30 173°; C3-C5-S7-C8 -73°; hydrogen bond O4-H···O6 2.16 Å; hydrogen bond O24-H···O2 1.89 Å	0.100
5	C1-O2-C3-O4 -67°; O2-C3-O4-H29 -71°; O2-C3-C5-O6 80°; C3-C5-O6-H30 162°; C3-C5-S7-C8 -60°; hydrogen bond O4-H···O6 2.09 Å	0.154